## Computed reaction enthalpies from bond strengths (isolated molecules, 298.15 K, bond dissociation enthalpies in kcal/mol, ±0.5 kcal/mol)

C#Cc1ccc(C(=O)O)nn1 + methane, C -> Cc1ccc(C(=O)O)nn1 + acetylene, C#C; broken C-C in C#Cc1ccc(C(=O)O)nn1 134.9, C-H in methane, C 104.7; formed C-C in Cc1ccc(C(=O)O)nn1 103.6, C-H in acetylene, C#C 133.2; ΔH 239.6 - 236.8 = 2.8 kcal/mol